Conformers (calculated, isolated molecules, atoms numbered as in the SMILES, hydrogens last, from a machine-learned potential, ±0.004 eV)

C=C[C@@H](O/C=C/C(=O)O)C(=O)O:

conformer	shape	energy above the lowest (eV)
1	C1-C2-C3-O4 138°; C2-C3-O4-C5 -77°; C3-O4-C5-C6 1°; C5-C6-C7-O8 0°; C6-C7-O9-H19 -180°	0.000
2	C1-C2-C3-O4 2°; C2-C3-O4-C5 -166°; C3-O4-C5-C6 -175°; C5-C6-C7-O8 0°; C6-C7-O9-H19 180°	0.008
3	C1-C2-C3-O4 9°; C2-C3-O4-C5 66°; C3-O4-C5-C6 180°; C5-C6-C7-O8 -3°; C6-C7-O9-H19 -180°	0.015
4	C1-C2-C3-O4 131°; C2-C3-O4-C5 -173°; C3-O4-C5-C6 -178°; C5-C6-C7-O8 1°; C6-C7-O9-H19 180°	0.016
5	C1-C2-C3-O4 136°; C2-C3-O4-C5 -77°; C3-O4-C5-C6 2°; C5-C6-C7-O8 1°; C6-C7-O9-H19 -180°	0.016

C=C[C@@H](O/C=C\C(=O)O)C(=O)O:

conformer	shape	energy above the lowest (eV)
1	C1-C2-C3-O4 120°; C2-C3-O4-C5 -93°; C3-O4-C5-C6 -148°; C5-C6-C7-O8 9°; C6-C7-O9-H19 -179°; hydrogen bond O12-H···O8 2.03 Å	0.000
2	C1-C2-C3-O4 94°; C2-C3-O4-C5 32°; C3-O4-C5-C6 144°; C5-C6-C7-O8 -16°; C6-C7-O9-H19 178°; hydrogen bond O12-H···O8 1.88 Å	0.048
3	C1-C2-C3-O4 -1°; C2-C3-O4-C5 -171°; C3-O4-C5-C6 176°; C5-C6-C7-O8 -2°; C6-C7-O9-H19 180°	0.051
4	C1-C2-C3-O4 -135°; C2-C3-O4-C5 -151°; C3-O4-C5-C6 -147°; C5-C6-C7-O8 -166°; C6-C7-O9-H19 178°	0.081
5	C1-C2-C3-O4 -2°; C2-C3-O4-C5 -166°; C3-O4-C5-C6 0°; C5-C6-C7-O8 5°; C6-C7-O9-H19 180°	0.087

CCCc1cc(SCC)c(N)o1:

conformer	shape	energy above the lowest (eV)
1	C1-C2-C3-C4 -62°; C2-C3-C4-C5 116°; C5-C6-S7-C8 86°; C6-S7-C8-C9 65°; C6-C10-N11-H26 -17°	0.000
2	C1-C2-C3-C4 179°; C2-C3-C4-C5 116°; C5-C6-S7-C8 -85°; C6-S7-C8-C9 -66°; C6-C10-N11-H26 144°	0.007
3	C1-C2-C3-C4 63°; C2-C3-C4-C5 -112°; C5-C6-S7-C8 94°; C6-S7-C8-C9 -64°; C6-C10-N11-H26 -20°	0.008
4	C1-C2-C3-C4 179°; C2-C3-C4-C5 113°; C5-C6-S7-C8 86°; C6-S7-C8-C9 65°; C6-C10-N11-H26 -16°	0.009
5	C1-C2-C3-C4 -60°; C2-C3-C4-C5 -90°; C5-C6-S7-C8 87°; C6-S7-C8-C9 65°; C6-C10-N11-H26 -17°	0.031

Cc1ccc(OC[C@@H]2CCCO2)nc1C(=O)O[C@H]1CCCCCN1:

conformer	shape	energy above the lowest (eV)
1	C4-C5-O6-C7 178°; C5-O6-C7-C8 -177°; O6-C7-C8-C9 -173°; N13-C14-C15-O16 -156°; C14-C15-O17-C18 -177°	0.000
2	C4-C5-O6-C7 -176°; C5-O6-C7-C8 99°; O6-C7-C8-C9 47°; N13-C14-C15-O16 -168°; C14-C15-O17-C18 -173°	0.002
3	C4-C5-O6-C7 -178°; C5-O6-C7-C8 -179°; O6-C7-C8-C9 49°; N13-C14-C15-O16 -158°; C14-C15-O17-C18 -180°	0.066
4	C4-C5-O6-C7 -176°; C5-O6-C7-C8 173°; O6-C7-C8-C9 48°; N13-C14-C15-O16 -33°; C14-C15-O17-C18 176°	0.081
5	C4-C5-O6-C7 179°; C5-O6-C7-C8 180°; O6-C7-C8-C9 -71°; N13-C14-C15-O16 27°; C14-C15-O17-C18 173°	0.089

C[C@@H](Cc1ccccc1)n1cnc2ccccc21:

conformer	shape	energy above the lowest (eV)
1	C1-C2-C3-C4 63°; C2-C3-C4-C5 81°; C1-C2-N10-C11 -29°	0.000
2	C1-C2-C3-C4 -177°; C2-C3-C4-C5 89°; C1-C2-N10-C11 -49°	0.004
3	C1-C2-C3-C4 -174°; C2-C3-C4-C5 91°; C1-C2-N10-C11 125°	0.007
4	C1-C2-C3-C4 -179°; C2-C3-C4-C5 -94°; C1-C2-N10-C11 124°	0.007

FC(F)(F)O[C@@H]1CCN[C@@H]2C[C@@H](Cl)OC[C@@H]21:

conformer	shape	energy above the lowest (eV)
1	F1-C2-O5-C6 178°; C2-O5-C6-C7 -104°	0.000
2	F1-C2-O5-C6 -43°; C2-O5-C6-C7 -64°	0.034
3	F1-C2-O5-C6 -176°; C2-O5-C6-C7 -137°	0.165
4	F1-C2-O5-C6 -178°; C2-O5-C6-C7 -134°	0.166